Acidities of O=C(O)c1ccc2ccc(Cl)nc2c1 (computed, isolated molecules, 298.15 K, ±2 kJ/mol):

ion formed	atom	deprotonation enthalpy (kJ/mol)
O=C([O-])c1ccc2ccc(Cl)nc2c1	O	1397.6